Calculated positions (Å) and forces (kJ/mol/Å, ±0.9), distorted molecules. Atoms in the order of the SMILES, hydrogens last

# CC(C)/C=C\CCN

Energy above the relaxed shape: 714.5 kJ/mol

{"atoms": ["C", "C", "C", "C", "C", "C", "C", "N", "H", "H", "H", "H", "H", "H", "H", "H", "H", "H", "H", "H", "H", "H", "H"],
 "positions": [[-1.079, 0.839, 2.468], [-0.927, 0.387, 0.965], [-2.261, 0.373, 0.084], [0.042, 1.258, 0.299], [1.412, 0.889, -0.284], [1.745, -0.734, -0.182], [1.689, -1.237, -1.497], [0.508, -1.537, -2.174], [-1.42, 1.817, 2.387], [-0.178, 0.97, 2.938], [-1.855, 0.369, 2.853], [-0.468, -0.724, 0.813], [-2.976, 0.012, 0.69], [-2.471, 1.521, 0.119], [-2.078, 0.012, -0.748], [-0.15, 2.228, 0.086], [1.939, 1.411, -0.863], [2.858, -0.634, 0.248], [1.234, -1.321, 0.585], [2.128, -2.333, -1.487], [2.406, -0.863, -2.26], [-0.121, -0.499, -2.063], [0.348, -1.951, -2.846]],
 "forces": [[81.1, 89.1, -486.8], [96.5, -304.9, -54.2], [190.8, 764.8, 830.9], [684.7, -262.6, -287.4], [-1027.9, -674.8, 760.3], [257.6, 494.4, 312.5], [406.8, -626.6, -482.4], [-250.9, 1458.7, 1671.0], [-74.6, 207.1, -23.1], [199.2, -71.4, 142.7], [-275.6, -264.0, 252.5], [-121.9, 235.6, 98.5], [-263.5, -191.4, 136.7], [-7.2, -176.8, -93.3], [114.1, -325.6, -751.8], [-113.0, 298.1, -21.4], [397.7, 427.4, -415.1], [-196.5, -80.8, -129.3], [-29.0, 47.7, -35.4], [-8.3, 143.0, 54.3], [11.5, 103.8, 100.3], [176.9, -404.8, -108.4], [-248.4, -886.4, -1470.8]]}

# Cc1ccc(N2C[C@@H]2CC(=O)O)cc1

Energy above the relaxed shape: 38.5 kJ/mol

{"atoms": ["C", "C", "C", "C", "C", "N", "C", "C", "C", "C", "O", "O", "C", "C", "H", "H", "H", "H", "H", "H", "H", "H", "H", "H", "H", "H", "H"],
 "positions": [[2.913, 2.399, 2.439], [2.018, 1.697, 1.446], [0.92, 0.95, 1.863], [0.085, 0.327, 0.962], [0.307, 0.416, -0.379], [-0.58, -0.151, -1.293], [-0.044, -1.052, -2.317], [-0.923, -1.56, -1.206], [-2.336, -1.942, -1.441], [-3.126, -1.866, -0.203], [-2.732, -1.668, 0.926], [-4.462, -1.951, -0.466], [1.402, 1.16, -0.869], [2.259, 1.772, 0.103], [2.58, 3.444, 2.632], [3.964, 2.481, 2.064], [2.969, 1.84, 3.376], [0.712, 0.861, 2.901], [-0.802, -0.252, 1.288], [-0.453, -0.946, -3.304], [0.999, -1.268, -2.292], [-0.321, -2.103, -0.398], [-2.373, -2.964, -1.773], [-2.781, -1.322, -2.211], [-4.881, -1.909, 0.375], [1.615, 1.229, -1.888], [3.109, 2.401, -0.286]],
 "forces": [[70.6, 48.6, -23.8], [17.0, 3.2, 88.4], [14.5, 12.9, -16.5], [-122.0, -71.6, 117.1], [122.8, 75.4, -157.9], [-60.5, -35.3, -83.0], [-91.0, 7.5, 48.2], [226.3, -26.8, 88.1], [65.5, -10.3, -8.7], [-128.2, 91.2, 125.7], [4.6, -40.0, -76.6], [107.4, -29.7, -104.7], [21.6, -2.5, 318.7], [24.9, 57.8, -275.2], [8.5, -73.2, 1.4], [-83.4, -11.4, 14.7], [-15.2, 20.7, -0.4], [-11.4, -4.7, 72.1], [69.4, 41.1, -5.1], [-20.0, 13.9, -25.2], [54.8, -17.9, 20.6], [-118.4, 53.9, -108.5], [-11.8, -53.5, -31.6], [-12.3, 9.1, -4.5], [-67.5, 9.6, 113.7], [18.9, 12.6, -137.5], [-85.0, -80.5, 50.6]]}